**Conformers, calculated (gas phase, atoms numbered as in the SMILES, hydrogens last, from a machine-learned potential, ±0.4 kJ/mol)**

**O=[N+]([O-])c1ncc(C2CC2)cn1**

conformer: shape, energy above the lowest (kJ/mol)
- 1: O1-N2-C4-N5 -180°; C6-C7-C8-C9 -35°, 0.0
- 2: O1-N2-C4-N5 1°; C6-C7-C8-C9 -56°, 4.2

**COC(=O)[C@H]1CC[C@H]([C@@H](C)[Si](C)(C)C)C1**

- 1: C1-O2-C3-O4 1°; O2-C3-C5-C6 78°; C7-C8-C9-C10 59°; C8-C9-Si11-C12 -162°, 0.0
- 2: C1-O2-C3-O4 1°; O2-C3-C5-C6 78°; C7-C8-C9-C10 59°; C8-C9-Si11-C12 79°, 0.1
- 3: C1-O2-C3-O4 -1°; O2-C3-C5-C6 146°; C7-C8-C9-C10 58°; C8-C9-Si11-C12 80°, 1.6
- 4: C1-O2-C3-O4 0°; O2-C3-C5-C6 131°; C7-C8-C9-C10 58°; C8-C9-Si11-C12 -163°, 2.0
- 5: C1-O2-C3-O4 0°; O2-C3-C5-C6 -66°; C7-C8-C9-C10 58°; C8-C9-Si11-C12 -44°, 3.9

**COC(=O)[C@H]1CC[C@@H]([C@H](C)[Si](C)(C)C)C1**

- 1: C1-O2-C3-O4 2°; O2-C3-C5-C6 89°; C7-C8-C9-C10 -57°; C8-C9-Si11-C12 44°, 0.0
- 2: C1-O2-C3-O4 -1°; O2-C3-C5-C6 165°; C7-C8-C9-C10 -60°; C8-C9-Si11-C12 43°, 0.3
- 3: C1-O2-C3-O4 -2°; O2-C3-C5-C6 168°; C7-C8-C9-C10 -57°; C8-C9-Si11-C12 46°, 0.4
- 4: C1-O2-C3-O4 1°; O2-C3-C5-C6 -52°; C7-C8-C9-C10 -59°; C8-C9-Si11-C12 163°, 3.4
- 5: C1-O2-C3-O4 -1°; O2-C3-C5-C6 167°; C7-C8-C9-C10 49°; C8-C9-Si11-C12 -54°, 4.1

**COC(=O)[C@H]1CC[C@@H]([C@@H](C)[Si](C)(C)C)C1**

- 1: C1-O2-C3-O4 1°; O2-C3-C5-C6 88°; C7-C8-C9-C10 178°; C8-C9-Si11-C12 79°, 0.0
- 2: C1-O2-C3-O4 -1°; O2-C3-C5-C6 166°; C7-C8-C9-C10 178°; C8-C9-Si11-C12 -44°, 0.1
- 3: C1-O2-C3-O4 -1°; O2-C3-C5-C6 145°; C7-C8-C9-C10 175°; C8-C9-Si11-C12 -165°, 0.7
- 4: C1-O2-C3-O4 -2°; O2-C3-C5-C6 173°; C7-C8-C9-C10 -79°; C8-C9-Si11-C12 42°, 2.4
- 5: C1-O2-C3-O4 -1°; O2-C3-C5-C6 168°; C7-C8-C9-C10 56°; C8-C9-Si11-C12 41°, 2.5

**NC[C@]1(N[C@H](C(N)=O)S(=O)(=O)c2cnncn2)C[C@H](F)[C@H]1[N+](=O)[O-]**

- 1: H25-N1-C2-C3 -84°; N1-C2-C3-N4 -46°; C2-C3-N4-C5 -122°; C3-N4-C5-C6 -157°; N4-C5-C6-N7 19°; hydrogen bond N4-H···N1 2.18 Å, 0.0
- 2: H25-N1-C2-C3 -95°; N1-C2-C3-N4 -179°; C2-C3-N4-C5 39°; C3-N4-C5-C6 -84°; N4-C5-C6-N7 170°; hydrogen bond N7-H···O11 2.21 Å, 0.8
- 3: H25-N1-C2-C3 -176°; N1-C2-C3-N4 -63°; C2-C3-N4-C5 -61°; C3-N4-C5-C6 79°; N4-C5-C6-N7 21°; hydrogen bond N7-H···N1 1.95 Å, 16.9
- 4: H25-N1-C2-C3 -47°; N1-C2-C3-N4 -67°; C2-C3-N4-C5 49°; C3-N4-C5-C6 -101°; N4-C5-C6-N7 104°; hydrogen bond N1-H···O23 2.20 Å; hydrogen bond N7-H···N1 2.05 Å, 23.3
- 5: H25-N1-C2-C3 -85°; N1-C2-C3-N4 -67°; C2-C3-N4-C5 -55°; C3-N4-C5-C6 81°; N4-C5-C6-N7 24°; hydrogen bond N4-H···O24 2.15 Å; hydrogen bond N7-H···N1 2.17 Å, 25.2

**NC[C@]1(N[C@H](C(N)=O)S(=O)(=O)c2cnncn2)C[C@@H](F)[C@H]1[N+](=O)[O-]**

- 1: H25-N1-C2-C3 -89°; N1-C2-C3-N4 -174°; C2-C3-N4-C5 -125°; C3-N4-C5-C6 -155°; N4-C5-C6-N7 22°, 0.0
- 2: H25-N1-C2-C3 131°; N1-C2-C3-N4 71°; C2-C3-N4-C5 -79°; C3-N4-C5-C6 -131°; N4-C5-C6-N7 21°; hydrogen bond N1-H···O10 2.23 Å; hydrogen bond N7-H···O24 2.11 Å, 7.9
- 3: H25-N1-C2-C3 159°; N1-C2-C3-N4 178°; C2-C3-N4-C5 -51°; C3-N4-C5-C6 81°; N4-C5-C6-N7 32°; hydrogen bond N4-H···O24 2.05 Å, 13.4
- 4: H25-N1-C2-C3 151°; N1-C2-C3-N4 -173°; C2-C3-N4-C5 -55°; C3-N4-C5-C6 -62°; N4-C5-C6-N7 -75°; hydrogen bond N4-H···O23 2.04 Å; hydrogen bond N7-H···O10 2.16 Å, 15.1